# Calculated geometry of O=C(c1cc[nH]n1)c1cccc(S(=O)(=O)Nc2cccnc2)c1O, C15H12N4O4S (isolated molecules, Å, at the energy minimum)

36
C15H12N4O4S
O 0.1641 2.9884 0.3867
C 0.2997 2.1382 1.2744
C -0.1133 2.5635 2.6302
C -0.5026 3.8872 2.9373
C -0.8323 3.8499 4.2671
N -0.6381 2.5704 4.6709
N -0.2029 1.7683 3.7007
C 0.8406 0.8061 0.9509
C 1.0976 -0.1718 1.9240
C 1.5916 -1.4167 1.5810
C 1.8434 -1.7156 0.2455
C 1.6210 -0.7623 -0.7352
S 1.9918 -1.1626 -2.4143
O 2.2079 -2.5711 -2.4565
O 2.9569 -0.2482 -2.9173
N 0.6034 -0.8415 -3.2435
C -0.6028 -1.4761 -2.8452
C -0.7517 -2.8574 -2.9011
C -1.9692 -3.3932 -2.5092
C -2.9874 -2.5393 -2.1007
N -2.8576 -1.2117 -2.0566
C -1.6792 -0.7026 -2.4136
C 1.1186 0.5050 -0.4039
O 0.9018 1.3769 -1.3929
H -0.5315 4.7244 2.2662
H -1.1826 4.6074 4.9443
H -0.7906 2.1849 5.5848
H 0.8911 0.0605 2.9553
H 1.7778 -2.1555 2.3457
H 2.2187 -2.6833 -0.0542
H 0.5168 0.1644 -3.3328
H 0.0652 -3.4773 -3.2371
H -2.1330 -4.4606 -2.5327
H -3.9478 -2.9342 -1.7974
H -1.5784 0.3759 -2.3624
H 0.5931 2.2094 -0.9584

Rotational constants (GHz): 0.396, 0.138, 0.124